Conformers, computed (gas phase, atoms numbered as in the SMILES, hydrogens last, ±0.1 kcal/mol)

CS(=O)(=O)c1cccc(C(=O)OCC2CC2)c1

conformer: shape, relative energy (kcal/mol)
1: C1-S2-C5-C6 97°; C8-C9-C10-O11 5°; C9-C10-O12-C13 -177°; C10-O12-C13-C14 94°; O12-C13-C14-C15 -154°, 0.00
2: C1-S2-C5-C6 -96°; C8-C9-C10-O11 1°; C9-C10-O12-C13 -178°; C10-O12-C13-C14 78°; O12-C13-C14-C15 76°, 0.03
3: C1-S2-C5-C6 91°; C8-C9-C10-O11 0°; C9-C10-O12-C13 180°; C10-O12-C13-C14 178°; O12-C13-C14-C15 -151°, 0.10
4: C1-S2-C5-C6 99°; C8-C9-C10-O11 -176°; C9-C10-O12-C13 179°; C10-O12-C13-C14 -93°; O12-C13-C14-C15 155°, 0.33
5: C1-S2-C5-C6 -96°; C8-C9-C10-O11 180°; C9-C10-O12-C13 177°; C10-O12-C13-C14 -91°; O12-C13-C14-C15 156°, 0.39

C[S@@](=O)[C@@H](N)C(=O)NCc1ccccc1

1: C1-S2-C4-N5 63°; S2-C4-N5-H20 -119°; S2-C4-C6-O7 -127°; C4-C6-N8-C9 -173°; C6-N8-C9-C10 82°; hydrogen bond N5-H···O7 2.09 Å; hydrogen bond N8-H···O3 1.97 Å, 0.00
2: C1-S2-C4-N5 62°; S2-C4-N5-H20 -116°; S2-C4-C6-O7 -132°; C4-C6-N8-C9 179°; C6-N8-C9-C10 -93°; hydrogen bond N5-H···O7 2.09 Å; hydrogen bond N8-H···O3 1.98 Å, 0.20
3: C1-S2-C4-N5 -75°; S2-C4-N5-H20 61°; S2-C4-C6-O7 36°; C4-C6-N8-C9 -174°; C6-N8-C9-C10 89°, 1.33
4: C1-S2-C4-N5 -77°; S2-C4-N5-H20 -21°; S2-C4-C6-O7 62°; C4-C6-N8-C9 -180°; C6-N8-C9-C10 98°; hydrogen bond N5-H···O3 2.05 Å; hydrogen bond N8-H···N5 2.16 Å, 1.57
5: C1-S2-C4-N5 -75°; S2-C4-N5-H20 61°; S2-C4-C6-O7 36°; C4-C6-N8-C9 -177°; C6-N8-C9-C10 -165°, 2.10

N#C[C@@H]1C[C@@H](c2ccccc2)CCC1=O

1: C4-C5-C6-C7 132°, 0.00
2: C4-C5-C6-C7 -14°, 0.01
3: C4-C5-C6-C7 74°, 1.92
4: C4-C5-C6-C7 66°, 2.34
5: C4-C5-C6-C7 -133°, 2.56

N#C[C@@H]1C[C@H](c2ccccc2)CCC1=O

1: C4-C5-C6-C7 118°, 0.00
2: C4-C5-C6-C7 120°, 3.39
3: C4-C5-C6-C7 -72°, 4.36
4: C4-C5-C6-C7 73°, 5.80

CC(=O)O/C=C/C=C/C=C/C(C)C

1: C1-C2-O4-C5 180°; C2-O4-C5-C6 -180°; C5-C6-C7-C8 180°; C7-C8-C9-C10 -180°; C9-C10-C11-C12 119°, 0.00
2: C1-C2-O4-C5 180°; C2-O4-C5-C6 180°; C5-C6-C7-C8 180°; C7-C8-C9-C10 179°; C9-C10-C11-C12 121°, 0.30
3: C1-C2-O4-C5 180°; C2-O4-C5-C6 -176°; C5-C6-C7-C8 32°; C7-C8-C9-C10 -178°; C9-C10-C11-C12 121°, 3.12
4: C1-C2-O4-C5 -180°; C2-O4-C5-C6 2°; C5-C6-C7-C8 -180°; C7-C8-C9-C10 180°; C9-C10-C11-C12 119°, 3.36

CC(=O)O/C=C/C=C\C=C\C(C)C

1: C1-C2-O4-C5 -180°; C2-O4-C5-C6 -180°; C5-C6-C7-C8 -180°; C7-C8-C9-C10 -180°; C9-C10-C11-C12 119°, 0.00
2: C1-C2-O4-C5 179°; C2-O4-C5-C6 180°; C5-C6-C7-C8 -179°; C7-C8-C9-C10 179°; C9-C10-C11-C12 -3°, 0.25
3: C1-C2-O4-C5 -179°; C2-O4-C5-C6 -176°; C5-C6-C7-C8 -38°; C7-C8-C9-C10 175°; C9-C10-C11-C12 122°, 3.05
4: C1-C2-O4-C5 -180°; C2-O4-C5-C6 1°; C5-C6-C7-C8 -180°; C7-C8-C9-C10 -180°; C9-C10-C11-C12 -119°, 3.10
5: C1-C2-O4-C5 -179°; C2-O4-C5-C6 3°; C5-C6-C7-C8 -179°; C7-C8-C9-C10 178°; C9-C10-C11-C12 -3°, 3.34